Acidities of SC1C=CC2=CC=CC21, computed (isolated molecules, 298.15 K, ±2 kJ/mol):

ion formed	atom	deprotonation enthalpy (kJ/mol)
[S-]C1C=CC2=CC=CC21	S	1450.1